# Enthalpies of isomers, computed (isolated molecules, 298.15 K, ±0.2 kcal/mol)

## C12H12N4O2S

isomer	relative enthalpy (kcal/mol)
CCOc1ccccc1Sc1cc(/C=N/O)nnn1	0.0
CCOc1ccccc1Sc1cc(/C=N\O)nnn1	1.7

## C8H15NO2

isomer	relative enthalpy (kcal/mol)
CO[C@@H]1CCC(=O)[C@@H](CN)C1	0.0
CO[C@@H]1CCC(=O)[C@H](CN)C1	0.9

## C6H12N2

isomer	relative enthalpy (kcal/mol)
NC[C@@H]1C[N@@]1C1CC1	0.0
NC[C@@H]1C[N@]1C1CC1	2.8

## C9H10BrN5O2

isomer	relative enthalpy (kcal/mol)
O/N=C/[C@@]1(/N=C/c2cnnnc2)COC[C@@H]1Br	0.0
O/N=C/[C@@]1(/N=C\c2cnnnc2)COC[C@@H]1Br	6.6
O/N=C/[C@@]1(/N=C\c2cnnnc2)COC[C@H]1Br	7.1

## C4H9NOS

isomer	relative enthalpy (kcal/mol)
CSC/N=C/CO	0.0
CSC/N=C\CO	5.4

## C14H24F3N3O3S

isomer	relative enthalpy (kcal/mol)
N[C@@]1(C(=O)OCCSC2CNCNC2)CCC[C@H](OC(F)(F)F)C1	0.0
N[C@@]1(C(=O)OCCSC2CNCNC2)CCC[C@@H](OC(F)(F)F)C1	1.3